Bond lengths and angles (calculated, isolated molecules, atoms numbered as in the SMILES, hydrogens last)

CC(=O)ONCCc1ccccc1:

bond	length (Å)
C1-C2	1.496
C2=O3	1.207
C2-O4	1.346
O4-N5	1.444
N5-C6	1.459
C6-C7	1.531
C7-C8	1.508
C8:C9	1.397
C9:C10	1.389
C10:C11	1.392
C11:C12	1.389
C12:C13	1.392
C13:C8	1.394
C1-H14	1.088
C1-H15	1.084
C1-H16	1.088
N5-H17	1.021
C6-H18	1.091
C6-H19	1.089
C7-H20	1.093
C7-H21	1.092
C9-H22	1.082
C10-H23	1.081
C11-H24	1.081
C12-H25	1.081
C13-H26	1.082

angle	value (degrees)
C1-C2-O3	126.4
C1-C2-O4	110.3
O3-C2-O4	123.3
C2-O4-N5	114.1
O4-N5-C6	107.2
N5-C6-C7	117.5
C6-C7-C8	116.1
C7-C8-C9	120.9
C7-C8-C13	120.7
C9-C8-C13	118.4
C8-C9-C10	120.9
C9-C10-C11	120.2
C10-C11-C12	119.4
C11-C12-C13	120.1

CC(=O)ONCS(C)(=O)=O:

bond	length (Å)
C1-C2	1.491
C2=O3	1.206
C2-O4	1.355
O4-N5	1.432
N5-C6	1.444
C6-S7	1.803
S7-C8	1.765
S7=O9	1.435
S7=O10	1.434
C1-H11	1.086
C1-H12	1.084
C1-H13	1.089
N5-H14	1.020
C6-H15	1.089
C6-H16	1.090
C8-H17	1.088
C8-H18	1.087
C8-H19	1.087

angle	value (degrees)
C1-C2-O3	126.7
C1-C2-O4	110.7
O3-C2-O4	122.6
C2-O4-N5	113.4
O4-N5-C6	108.3
N5-C6-S7	119.3
C6-S7-C8	104.4
C6-S7-O9	109.0
C6-S7-O10	105.7
C8-S7-O9	108.0
C8-S7-O10	108.6
O9-S7-O10	120.1

CC(=O)ONCc1ccc(Cl)cc1:

bond	length (Å)
C1-C2	1.496
C2=O3	1.204
C2-O4	1.352
O4-N5	1.443
N5-C6	1.468
C6-C7	1.505
C7:C8	1.394
C8:C9	1.388
C9:C10	1.389
C10-Cl11	1.731
C10:C12	1.388
C12:C13	1.391
C13:C7	1.393
C1-H14	1.084
C1-H15	1.086
C1-H16	1.089
N5-H17	1.022
C6-H18	1.089
C6-H19	1.091
C8-H20	1.083
C9-H21	1.080
C12-H22	1.080
C13-H23	1.082

angle	value (degrees)
C1-C2-O3	126.1
C1-C2-O4	110.6
O3-C2-O4	123.3
C2-O4-N5	113.7
O4-N5-C6	106.3
N5-C6-C7	114.9
C6-C7-C8	120.7
C6-C7-C13	120.5
C8-C7-C13	118.7
C7-C8-C9	121.1
C8-C9-C10	119.0
C9-C10-Cl11	119.5
C9-C10-C12	121.1
Cl11-C10-C12	119.4